Interaction energies of C#CCCO and c1ccoc1, O···C (computed, gas phase, molecules kept rigid in the shapes that they have in contact, zero with the same shapes far apart, ±0.4 kJ/mol)

distance (Å): energy (kJ/mol)
2.85: -6
3.05: -15
3.25: -16
3.45: -15
3.65: -13
3.95: -10
4.25: -7
4.75: -4
5.25: -3
6.25: -1
7.25: -1
9.25: 0